Reaction enthalpies from bond strengths, calculated (isolated molecules, 298.15 K, bond dissociation enthalpies in kJ/mol, machine-learned potential, ±2 kJ/mol)

CC(=O)CC(O)CS(C)(=O)=O + [H][H] → CS(=O)(=O)CCO + CC(C)=O: ΔH -17.4 kJ/mol
  broken: C-C in CC(=O)CC(O)CS(C)(=O)=O 336.2, H-H in [H][H] 435.4
  formed: C-H in CS(=O)(=O)CCO 385.8, C-H in CC(C)=O 403.2